Computed torsional energies of N=C/C=C/S (isolated molecules, the rest relaxed at each angle, atoms numbered as in the SMILES, hydrogens last, machine-learned potential, ±0.004 eV)

N1-C2-C3-C4 angle (degrees): torsional energy (eV)
0: 0.079
30: 0.107
60: 0.224
90: 0.349
120: 0.263
150: 0.078
180: 0.000
210: 0.078
240: 0.263
270: 0.349
300: 0.224
330: 0.107